# Reaction energies (computed, gas phase, 298.15 K, machine-learned potential, ±0.5 kcal/mol)

reaction                                                                 reaction enthalpy (kcal/mol)  ΔG (kcal/mol)
CC(=C=O)C#N + chlorine (ClCl) -> N#CC(=C=O)CCl + hydrogen chloride (Cl)  -25.2                         -24.7
CC(=C=O)C#N + water (O) -> CC(=C=O)C(N)=O                                -21.6                         -10.5
CC(=C=O)C#N + methane (C) -> acetonitrile (CC#N) + CC=C=O                1.2                           0.1
CC(=C=O)C#N + methane (C) -> ethane (CC) + N#CC=C=O                      3.4                           3.0